# Geometry and vibrations, computed (gas phase, Å, at the energy minimum)

## O=C(Cc1ccccc1)/N=C/C(F)(F)F, C10H8F3NO

Harmonic vibrations (cm^-1): 18, 23, 29, 69, 92, 103, 135, 211, 269, 306, 366, 379, 410, 458, 484, 521, 550, 559, 626, 634, 695, 709, 732, 772, 846, 863, 864, 903, 933, 951, 979, 992, 1010, 1019, 1050, 1095, 1129, 1175, 1193, 1201, 1214, 1221, 1259, 1303, 1334, 1342, 1366, 1398, 1476, 1490, 1533, 1634, 1652, 1750, 1787, 3074, 3099, 3138, 3175, 3178, 3190, 3200, 3211
Zero-point energy: 432.9 kJ/mol
Entropy at 298.15 K (vibrations below 60 cm^-1 counted as 60): 488.6 J/(mol K)
Rotational constants (GHz): 0.826, 0.419, 0.329

23
C10H8F3NO
C 0.658 1.761 1.620
C -2.081 -0.191 -0.163
C -0.374 0.860 1.378
H 1.066 -1.104 -1.125
N -0.622 -2.132 -0.454
F 1.023 -3.844 0.753
C 1.603 -2.852 0.103
H -2.928 0.268 -0.668
H 1.878 3.327 0.804
F 2.351 -2.160 0.970
H -1.054 1.662 -1.839
F 2.428 -3.369 -0.812
C -0.576 1.694 -0.868
C -1.518 -1.244 -1.092
H 1.135 1.782 2.590
H -0.694 0.182 2.158
H 0.776 3.265 -1.411
C 0.456 2.593 -0.628
C -1.001 0.822 0.135
C 1.076 2.628 0.618
H -2.419 -0.666 0.757
C 0.617 -1.925 -0.567
O -1.802 -1.356 -2.257

## O=C(Cc1ccccc1)/N=C/C1CCC1, C13H15NO

Harmonic vibrations (cm^-1): 16, 29, 38, 59, 77, 97, 126, 184, 223, 266, 316, 368, 390, 410, 482, 543, 566, 607, 628, 660, 702, 718, 767, 774, 796, 850, 860, 876, 904, 930, 942, 951, 962, 977, 985, 988, 1006, 1019, 1042, 1050, 1096, 1112, 1146, 1164, 1174, 1200, 1208, 1224, 1235, 1250, 1256, 1264, 1278, 1281, 1311, 1332, 1364, 1383, 1400, 1470, 1486, 1488, 1492, 1518, 1533, 1633, 1653, 1713, 1764, 3035, 3057, 3060, 3063, 3069, 3079, 3120, 3128, 3130, 3143, 3170, 3176, 3187, 3196, 3207
Zero-point energy: 660.5 kJ/mol
Entropy at 298.15 K (vibrations below 60 cm^-1 counted as 60): 498.8 J/(mol K)
Rotational constants (GHz): 0.704, 0.537, 0.363

30
C13H15NO
H 0.476 -3.027 1.374
H 1.527 -0.404 -1.983
H -0.749 1.334 -3.048
C 0.550 0.297 2.060
C 0.851 -0.147 -2.797
H -2.195 -0.546 -2.322
H -1.108 1.419 2.833
C -0.303 0.720 -2.263
H -1.851 -2.748 2.172
C 0.124 -2.056 1.691
C 1.446 1.503 1.951
C 1.082 2.350 0.745
H -1.011 -0.972 -1.065
C -0.174 -1.269 -3.070
N 1.017 1.604 -0.444
H 0.124 -2.291 -2.853
H -0.558 -1.218 -4.088
H -2.637 -0.518 2.906
C -1.137 -0.583 -2.076
H 1.427 0.240 -3.633
C 0.982 -0.962 1.649
C -0.762 0.444 2.513
C -1.624 -0.646 2.552
H 1.377 2.140 2.830
C -0.103 1.538 -1.043
H -0.984 2.047 -0.639
C -1.183 -1.899 2.140
H 1.995 -1.083 1.288
O 0.918 3.546 0.791
H 2.483 1.187 1.829

## O=C(Cc1ccccc1)/N=C/CCO, C11H13NO2

Harmonic vibrations (cm^-1): 20, 33, 52, 61, 107, 136, 154, 222, 247, 269, 320, 368, 411, 412, 481, 523, 546, 591, 627, 640, 682, 715, 769, 820, 857, 861, 878, 886, 934, 956, 990, 999, 1001, 1008, 1019, 1050, 1088, 1100, 1106, 1166, 1176, 1200, 1218, 1227, 1247, 1257, 1319, 1333, 1363, 1385, 1396, 1404, 1429, 1450, 1468, 1489, 1510, 1534, 1634, 1653, 1696, 1768, 3026, 3033, 3057, 3063, 3072, 3110, 3128, 3170, 3172, 3189, 3199, 3210, 3783
Zero-point energy: 583.0 kJ/mol
Entropy at 298.15 K (vibrations below 60 cm^-1 counted as 60): 484.7 J/(mol K)
Rotational constants (GHz): 0.846, 0.577, 0.410

27
C11H13NO2
H 1.790 1.590 1.951
H -1.784 2.046 0.990
O -0.900 -1.885 -1.412
C -0.261 2.202 -0.459
C 0.875 -1.608 2.611
H -1.082 -2.419 2.259
C -0.874 -1.303 -2.700
C 1.679 -0.476 2.525
H -2.000 -0.306 1.375
H 2.709 -0.518 2.850
H 1.380 1.327 -2.098
H -0.940 -1.157 -0.783
C -0.692 2.053 0.984
H 0.432 -0.130 -3.963
H -0.353 2.936 1.520
C -0.166 0.783 1.598
C -0.451 -1.544 2.199
H 1.278 -2.532 2.998
H -0.901 -2.127 -3.410
H -1.757 -0.682 -2.867
C 1.161 0.711 2.020
C 0.476 0.716 -2.038
N -0.454 1.021 -1.222
C -0.967 -0.353 1.698
C 0.382 -0.479 -2.926
O 0.151 3.232 -0.934
H 1.268 -1.097 -2.766

## O=C(Cc1ccccc1)/N=C\CCO, C11H13NO2

Harmonic vibrations (cm^-1): 21, 38, 42, 59, 108, 149, 158, 187, 258, 301, 361, 411, 442, 472, 475, 486, 497, 558, 628, 670, 710, 741, 769, 815, 841, 862, 868, 919, 936, 968, 976, 990, 1008, 1012, 1019, 1050, 1095, 1115, 1134, 1142, 1174, 1201, 1221, 1238, 1253, 1271, 1305, 1334, 1342, 1364, 1382, 1429, 1458, 1479, 1482, 1489, 1531, 1532, 1633, 1651, 1722, 1737, 2989, 3049, 3079, 3085, 3100, 3117, 3144, 3176, 3178, 3189, 3198, 3209, 3687
Zero-point energy: 584.5 kJ/mol
Entropy at 298.15 K (vibrations below 60 cm^-1 counted as 60): 481.2 J/(mol K)
Rotational constants (GHz): 1.047, 0.500, 0.449

27
C11H13NO2
C 0.137 1.127 2.606
C 1.479 1.439 2.411
H 1.350 2.312 -0.862
N -0.391 -0.101 -2.237
C -0.092 -3.109 -0.681
C -0.764 1.241 1.554
C 0.523 -1.710 -0.570
O -2.385 -0.420 -1.170
H 2.180 1.352 3.229
C 1.914 1.868 1.163
H -2.292 2.024 -0.531
H 0.233 -3.702 0.174
H -1.806 0.987 1.702
C -1.305 1.703 -0.857
C -0.335 1.669 0.298
H -1.843 -2.286 -1.037
H -0.942 2.364 -1.642
C -1.434 0.298 -1.402
H 1.180 -1.282 -2.632
H 0.288 -3.601 -1.584
H -0.207 0.795 3.575
H 1.576 -1.812 -0.303
O -1.498 -3.109 -0.665
C 1.010 1.981 0.111
H 0.022 -1.154 0.223
H 2.954 2.117 1.007
C 0.448 -0.988 -1.881

## O=C(Cc1ccccc1)/N=C/CCl, C10H10ClNO

Harmonic vibrations (cm^-1): 20, 33, 41, 75, 87, 118, 187, 246, 293, 340, 375, 411, 473, 485, 535, 616, 628, 707, 727, 746, 780, 827, 856, 861, 913, 942, 957, 990, 1006, 1008, 1019, 1050, 1082, 1103, 1137, 1174, 1200, 1207, 1221, 1260, 1283, 1304, 1334, 1364, 1398, 1477, 1480, 1489, 1532, 1633, 1652, 1725, 1775, 3072, 3076, 3095, 3137, 3175, 3175, 3177, 3189, 3199, 3209
Zero-point energy: 470.7 kJ/mol
Entropy at 298.15 K (vibrations below 60 cm^-1 counted as 60): 469.7 J/(mol K)
Rotational constants (GHz): 0.782, 0.604, 0.386

23
C10H10ClNO
H 1.454 2.625 -0.252
C -1.314 0.722 -0.147
C 0.157 1.246 1.680
Cl -1.057 -2.971 -1.505
H -0.555 0.736 3.636
H 0.474 2.021 -1.607
H 1.095 1.649 2.041
C -0.110 1.251 0.311
C 0.632 -2.598 -1.954
C 1.970 0.677 -0.885
C -0.770 0.728 2.577
H 1.214 -3.494 -1.756
H 0.660 -2.347 -3.008
C -2.241 0.199 0.749
C 0.934 1.759 -0.655
H -3.170 -0.213 0.380
O 3.097 0.717 -0.458
N 1.507 -0.385 -1.688
H 1.097 -1.580 -0.045
H -2.691 -0.203 2.809
H -1.525 0.712 -1.208
C 1.113 -1.452 -1.129
C -1.971 0.201 2.112

## O=C(Cc1ccccc1)/N=C/CF, C10H10FNO

Harmonic vibrations (cm^-1): 11, 23, 33, 74, 100, 118, 180, 237, 299, 360, 410, 412, 468, 481, 539, 618, 630, 708, 734, 767, 847, 857, 862, 890, 939, 961, 990, 1008, 1019, 1050, 1051, 1084, 1095, 1130, 1150, 1174, 1200, 1221, 1258, 1267, 1303, 1335, 1362, 1366, 1418, 1476, 1490, 1501, 1533, 1634, 1652, 1732, 1774, 3060, 3071, 3073, 3136, 3136, 3174, 3177, 3190, 3199, 3210
Zero-point energy: 474.1 kJ/mol
Entropy at 298.15 K (vibrations below 60 cm^-1 counted as 60): 464.8 J/(mol K)
Rotational constants (GHz): 0.930, 0.624, 0.444

23
C10H10FNO
C 1.740 0.115 0.007
C 0.926 -2.534 0.186
N -1.403 1.644 -0.629
H 2.210 -2.654 1.904
C 0.258 0.492 -2.007
H 0.790 1.441 -2.044
H -1.901 0.104 0.671
C -2.085 2.086 1.631
C 0.436 -1.722 -0.829
C -1.200 0.747 -1.697
H -0.270 -2.117 -1.549
H 2.055 1.148 -0.061
H -1.556 3.030 1.525
H -3.160 2.267 1.676
C 1.828 -2.023 1.114
H 2.934 -0.294 1.741
H 0.307 0.009 -2.981
H 0.607 -3.564 0.251
C 2.234 -0.697 1.023
O -2.117 0.255 -2.308
C 0.842 -0.390 -0.929
F -1.705 1.482 2.815
C -1.770 1.174 0.490